**Conformers, computed (gas phase, atoms numbered as in the SMILES, hydrogens last, ±0.1 kcal/mol)**

N/C=C/C=C/C=C/c1ccc(C(F)(F)F)cc1:

{"conformer": "1", "shape": "H18-N1-C2-C3 19°; C2-C3-C4-C5 -179°; C4-C5-C6-C7 180°; C6-C7-C8-C9 -5°; C10-C11-C12-F13 -104°", "energy_above_the_lowest_kcal_per_mol": 0.00}
{"conformer": "2", "shape": "H18-N1-C2-C3 19°; C2-C3-C4-C5 178°; C4-C5-C6-C7 -26°; C6-C7-C8-C9 -14°; C10-C11-C12-F13 -104°", "energy_above_the_lowest_kcal_per_mol": 3.36}
{"conformer": "3", "shape": "H18-N1-C2-C3 14°; C2-C3-C4-C5 -29°; C4-C5-C6-C7 -27°; C6-C7-C8-C9 165°; C10-C11-C12-F13 131°", "energy_above_the_lowest_kcal_per_mol": 6.14}
{"conformer": "4", "shape": "H18-N1-C2-C3 -147°; C2-C3-C4-C5 26°; C4-C5-C6-C7 -25°; C6-C7-C8-C9 -15°; C10-C11-C12-F13 -171°", "energy_above_the_lowest_kcal_per_mol": 6.91}

N/C=C/C=C\C=C/c1ccc(C(F)(F)F)cc1:

{"conformer": "1", "shape": "H18-N1-C2-C3 -19°; C2-C3-C4-C5 -179°; C4-C5-C6-C7 -176°; C6-C7-C8-C9 -142°; C10-C11-C12-F13 -14°", "energy_above_the_lowest_kcal_per_mol": 0.00}
{"conformer": "2", "shape": "H18-N1-C2-C3 -16°; C2-C3-C4-C5 175°; C4-C5-C6-C7 -45°; C6-C7-C8-C9 157°; C10-C11-C12-F13 45°", "energy_above_the_lowest_kcal_per_mol": 2.23}
{"conformer": "3", "shape": "H18-N1-C2-C3 16°; C2-C3-C4-C5 -174°; C4-C5-C6-C7 45°; C6-C7-C8-C9 26°; C10-C11-C12-F13 -58°", "energy_above_the_lowest_kcal_per_mol": 2.28}
{"conformer": "4", "shape": "H18-N1-C2-C3 22°; C2-C3-C4-C5 34°; C4-C5-C6-C7 -167°; C6-C7-C8-C9 34°; C10-C11-C12-F13 -160°", "energy_above_the_lowest_kcal_per_mol": 2.76}

N/C=C/C=C/C=C\c1ccc(F)cc1:

{"conformer": "1", "shape": "H15-N1-C2-C3 -19°; C2-C3-C4-C5 -180°; C4-C5-C6-C7 177°; C6-C7-C8-C9 142°", "energy_above_the_lowest_kcal_per_mol": 0.00}
{"conformer": "2", "shape": "H15-N1-C2-C3 149°; C2-C3-C4-C5 -24°; C4-C5-C6-C7 177°; C6-C7-C8-C9 -40°", "energy_above_the_lowest_kcal_per_mol": 2.96}
{"conformer": "3", "shape": "H15-N1-C2-C3 149°; C2-C3-C4-C5 -24°; C4-C5-C6-C7 -175°; C6-C7-C8-C9 -142°", "energy_above_the_lowest_kcal_per_mol": 3.10}
{"conformer": "4", "shape": "H15-N1-C2-C3 22°; C2-C3-C4-C5 22°; C4-C5-C6-C7 175°; C6-C7-C8-C9 -40°", "energy_above_the_lowest_kcal_per_mol": 3.34}
{"conformer": "5", "shape": "H15-N1-C2-C3 20°; C2-C3-C4-C5 -178°; C4-C5-C6-C7 -33°; C6-C7-C8-C9 -45°", "energy_above_the_lowest_kcal_per_mol": 3.90}

N/C=C/C=C\C=C\c1ccc(F)cc1:

{"conformer": "1", "shape": "H15-N1-C2-C3 -153°; C2-C3-C4-C5 -180°; C4-C5-C6-C7 179°; C6-C7-C8-C9 -6°", "energy_above_the_lowest_kcal_per_mol": 0.00}
{"conformer": "2", "shape": "H15-N1-C2-C3 -15°; C2-C3-C4-C5 38°; C4-C5-C6-C7 -173°; C6-C7-C8-C9 2°", "energy_above_the_lowest_kcal_per_mol": 2.92}
{"conformer": "3", "shape": "H15-N1-C2-C3 -152°; C2-C3-C4-C5 179°; C4-C5-C6-C7 -37°; C6-C7-C8-C9 164°", "energy_above_the_lowest_kcal_per_mol": 3.26}
{"conformer": "4", "shape": "H15-N1-C2-C3 18°; C2-C3-C4-C5 176°; C4-C5-C6-C7 -36°; C6-C7-C8-C9 -17°", "energy_above_the_lowest_kcal_per_mol": 3.32}
{"conformer": "5", "shape": "H15-N1-C2-C3 156°; C2-C3-C4-C5 38°; C4-C5-C6-C7 -172°; C6-C7-C8-C9 -168°", "energy_above_the_lowest_kcal_per_mol": 3.39}

N/C=C/C=C/C=C\c1ccc([N+](=O)[O-])cc1:

{"conformer": "1", "shape": "H17-N1-C2-C3 -154°; C2-C3-C4-C5 -180°; C4-C5-C6-C7 177°; C6-C7-C8-C9 -38°; C10-C11-N12-O13 -179°", "energy_above_the_lowest_kcal_per_mol": 0.00}
{"conformer": "2", "shape": "H17-N1-C2-C3 151°; C2-C3-C4-C5 -23°; C4-C5-C6-C7 178°; C6-C7-C8-C9 -40°; C10-C11-N12-O13 -179°", "energy_above_the_lowest_kcal_per_mol": 3.04}
{"conformer": "3", "shape": "H17-N1-C2-C3 -158°; C2-C3-C4-C5 -20°; C4-C5-C6-C7 -176°; C6-C7-C8-C9 -144°; C10-C11-N12-O13 -1°", "energy_above_the_lowest_kcal_per_mol": 3.35}
{"conformer": "4", "shape": "H17-N1-C2-C3 -154°; C2-C3-C4-C5 -179°; C4-C5-C6-C7 -33°; C6-C7-C8-C9 -43°; C10-C11-N12-O13 2°", "energy_above_the_lowest_kcal_per_mol": 3.73}
{"conformer": "5", "shape": "H17-N1-C2-C3 -154°; C2-C3-C4-C5 -178°; C4-C5-C6-C7 -35°; C6-C7-C8-C9 -43°; C10-C11-N12-O13 -180°", "energy_above_the_lowest_kcal_per_mol": 3.74}

NC/C=C/C=C/C=C/B(O)O:

{"conformer": "1", "shape": "H12-N1-C2-C3 -66°; N1-C2-C3-C4 124°; C3-C4-C5-C6 -180°; C5-C6-C7-C8 -179°; C7-C8-B9-O10 1°", "energy_above_the_lowest_kcal_per_mol": 0.00}
{"conformer": "2", "shape": "H12-N1-C2-C3 -63°; N1-C2-C3-C4 -118°; C3-C4-C5-C6 179°; C5-C6-C7-C8 179°; C7-C8-B9-O10 -180°", "energy_above_the_lowest_kcal_per_mol": 0.04}
{"conformer": "3", "shape": "H12-N1-C2-C3 -65°; N1-C2-C3-C4 126°; C3-C4-C5-C6 -180°; C5-C6-C7-C8 -180°; C7-C8-B9-O10 2°", "energy_above_the_lowest_kcal_per_mol": 0.39}